Conformers, calculated (gas phase, atoms numbered as in the SMILES, hydrogens last, machine-learned potential, ±0.1 kcal/mol):

O/N=C(\Cc1ccc(F)cc1)C(F)F

conformer: shape, ΔE (kcal/mol)
1: H15-O1-N2-C3 179°; N2-C3-C4-C5 80°; C3-C4-C5-C6 84°; N2-C3-C12-F13 -125°, 0.00
2: H15-O1-N2-C3 178°; N2-C3-C4-C5 90°; C3-C4-C5-C6 101°; N2-C3-C12-F13 118°, 0.06
3: H15-O1-N2-C3 178°; N2-C3-C4-C5 107°; C3-C4-C5-C6 113°; N2-C3-C12-F13 130°, 2.66

O/N=C(\Cc1ccc(F)cc1)Oc1ccccc1

1: H19-O1-N2-C3 178°; N2-C3-C4-C5 95°; C3-C4-C5-C6 90°; N2-C3-O12-C13 -9°; C3-O12-C13-C14 104°, 0.00
2: H19-O1-N2-C3 -177°; N2-C3-C4-C5 -96°; C3-C4-C5-C6 -94°; N2-C3-O12-C13 13°; C3-O12-C13-C14 -116°, 0.03
3: H19-O1-N2-C3 178°; N2-C3-C4-C5 94°; C3-C4-C5-C6 -94°; N2-C3-O12-C13 -10°; C3-O12-C13-C14 100°, 0.03
4: H19-O1-N2-C3 -176°; N2-C3-C4-C5 -99°; C3-C4-C5-C6 -103°; N2-C3-O12-C13 13°; C3-O12-C13-C14 76°, 0.04

O/N=C(/Cc1ccc(F)cc1)c1ccc(F)cc1

1: H19-O1-N2-C3 -177°; N2-C3-C4-C5 114°; C3-C4-C5-C6 108°; N2-C3-C12-C13 130°, 0.00
2: H19-O1-N2-C3 -176°; N2-C3-C4-C5 112°; C3-C4-C5-C6 103°; N2-C3-C12-C13 130°, 0.00
3: H19-O1-N2-C3 -177°; N2-C3-C4-C5 112°; C3-C4-C5-C6 -75°; N2-C3-C12-C13 132°, 0.00
4: H19-O1-N2-C3 -177°; N2-C3-C4-C5 116°; C3-C4-C5-C6 -65°; N2-C3-C12-C13 -49°, 0.03

O/N=C(/Cc1ccccc1)Cc1ccco1

1: H17-O1-N2-C3 -177°; N2-C3-C4-C5 115°; C3-C4-C5-C6 -56°; N2-C3-C11-C12 143°; C3-C11-C12-C13 115°, 0.00
2: H17-O1-N2-C3 -176°; N2-C3-C4-C5 113°; C3-C4-C5-C6 119°; N2-C3-C11-C12 139°; C3-C11-C12-C13 115°, 0.05
3: H17-O1-N2-C3 179°; N2-C3-C4-C5 119°; C3-C4-C5-C6 107°; N2-C3-C11-C12 102°; C3-C11-C12-C13 -97°, 0.53
4: H17-O1-N2-C3 -180°; N2-C3-C4-C5 -118°; C3-C4-C5-C6 65°; N2-C3-C11-C12 -92°; C3-C11-C12-C13 103°, 0.57